Conformers, computed (gas phase, atoms numbered as in the SMILES, hydrogens last, from a machine-learned potential, ±0.1 kcal/mol):

**C=NC(=O)CC1CC1**

conformer,shape,relative energy (kcal/mol)
1,C1-N2-C3-O4 52°; N2-C3-C5-C6 172°; C3-C5-C6-C7 -158°,0.00
2,C1-N2-C3-O4 -57°; N2-C3-C5-C6 -57°; C3-C5-C6-C7 -77°,0.01
3,C1-N2-C3-O4 -51°; N2-C3-C5-C6 74°; C3-C5-C6-C7 78°,0.34

**N#CCC(=S)CO**

conformer,shape,relative energy (kcal/mol)
1,C2-C3-C4-S5 -134°; C3-C4-C6-O7 30°; C4-C6-O7-H12 -94°,0.00
2,C2-C3-C4-S5 120°; C3-C4-C6-O7 -50°; C4-C6-O7-H12 -78°,1.27